Computed bond dissociation enthalpies (isolated molecules, 298.15 K, some bonds left out, ±0.02 eV)

CN1CCOC1

bond: radicals formed; bond dissociation enthalpy (eV)
C-N: methyl radical ([CH3]) + C1COC[N]1; 3.267
C-H: [CH2]N1CCOC1 + hydrogen atom ([H]); 4.068
C-H: CN1[CH]COC1 + hydrogen atom ([H]); 4.022
C-H: CN1C[CH]OC1 + hydrogen atom ([H]); 4.081
C-H: CN1[CH]OCC1 + hydrogen atom ([H]); 3.946

NCNC(=O)CC=O

C-N: amino radical ([NH2]) + [CH2]NC(=O)CC=O; 3.579
C-N: [CH2]N + [NH]C(=O)CC=O; 4.105
C-N: [NH]CN + O=[C]CC=O; 4.316
C-C: NCN[C]=O + [CH2]C=O; 3.515
C-C: [CH2]C(=O)NCN + formyl radical ([CH]=O); 3.481
N-H: [NH]CNC(=O)CC=O + hydrogen atom ([H]); 4.446
C-H: N[CH]NC(=O)CC=O + hydrogen atom ([H]); 4.038
N-H: NC[N]C(=O)CC=O + hydrogen atom ([H]); 4.794
C-H: NCNC(=O)[CH]C=O + hydrogen atom ([H]); 3.898
C-H: NCNC(=O)C[C]=O + hydrogen atom ([H]); 3.909

CC(=O)C1CC(F)CO1

C-C: methyl radical ([CH3]) + O=[C]C1CC(F)CO1; 3.747
C-C: acetyl radical (C[C]=O) + FC1C[CH]OC1; 3.431
C-F: CC(=O)C1C[CH]CO1 + fluorine atom ([F]); 4.919
C-H: [CH2]C(=O)C1CC(F)CO1 + hydrogen atom ([H]); 4.168
C-H: CC(=O)[C]1CC(F)CO1 + hydrogen atom ([H]); 3.535
C-H: CC(=O)C1[CH]C(F)CO1 + hydrogen atom ([H]); 4.307
C-H: CC(=O)C1C[C](F)CO1 + hydrogen atom ([H]); 4.419
C-H: CC(=O)C1CC(F)[CH]O1 + hydrogen atom ([H]); 4.032

CC(=O)C[SiH3]

C-C: methyl radical ([CH3]) + O=[C]C[SiH3]; 3.650
C-C: acetyl radical (C[C]=O) + [CH2][SiH3]; 3.577
C-Si: [CH2]C(C)=O + [SiH3]; 3.556
C-H: [CH2]C(=O)C[SiH3] + hydrogen atom ([H]); 4.183
C-H: CC(=O)[CH][SiH3] + hydrogen atom ([H]); 4.092
Si-H: CC(=O)C[SiH2] + hydrogen atom ([H]); 3.996

O=C(O)C(=O)CS

C-O: O=[C]C(=O)CS + hydroxyl radical ([OH]); 4.723
C-C: O=[C]O + O=[C]CS; 3.510
C-C: O=[C]C(=O)O + [CH2]S; 3.495
C-S: [CH2]C(=O)C(=O)O + sulfanyl radical ([SH]); 2.873
C-H: O=C(O)C(=O)[CH]S + hydrogen atom ([H]); 3.418
S-H: O=C(O)C(=O)C[S] + hydrogen atom ([H]); 3.826

C=CCC(C=C)OC=CB(O)O

C-C: vinyl radical ([CH]=C) + [CH2]C(C=C)OC=CB(O)O; 4.424
C-C: allyl radical ([CH2]C=C) + C=C[CH]OC=CB(O)O; 2.661
C-C: C=CC[CH]OC=CB(O)O + vinyl radical ([CH]=C); 4.251
C-O: C=C[CH]CC=C + [O]C=CB(O)O; 2.223
C-O: C=CCC([O])C=C + [CH]=CB(O)O; 4.499
C-B: [CH]=COC(C=C)CC=C + O[B]O; 5.320
B-O: C=CCC(C=C)OC=C[B]O + hydroxyl radical ([OH]); 6.538
C-H: [CH]=CCC(C=C)OC=CB(O)O + hydrogen atom ([H]); 4.891
C-H: C=[C]CC(C=C)OC=CB(O)O + hydrogen atom ([H]); 4.759
C-H: C=C[CH]C(C=C)OC=CB(O)O + hydrogen atom ([H]); 3.785
C-H: C=CC[C](C=C)OC=CB(O)O + hydrogen atom ([H]); 3.643
C-H: C=[C]C(CC=C)OC=CB(O)O + hydrogen atom ([H]); 4.803
C-H: [CH]=CC(CC=C)OC=CB(O)O + hydrogen atom ([H]); 4.903
C-H: C=CCC(C=C)O[C]=CB(O)O + hydrogen atom ([H]); 4.651
C-H: C=CCC(C=C)OC=[C]B(O)O + hydrogen atom ([H]); 4.724
O-H: C=CCC(C=C)OC=CB([O])O + hydrogen atom ([H]); 5.042